Geometry (computed, gas phase, Å, at the energy minimum):

34
C13H13N3O3S2
O 1.62 3.97 -3.20
H 4.01 3.92 -2.60
C 1.45 2.62 -0.54
C -1.73 0.01 -1.11
C -0.47 -4.10 2.17
H 2.17 0.92 -1.65
S -2.68 -0.91 2.69
H -0.34 0.74 2.40
S 2.25 2.69 -3.15
H 4.46 2.41 -3.17
C -1.92 -2.50 2.83
C -1.87 -0.26 1.27
C -2.38 -0.52 -0.01
H -2.11 -0.20 -2.11
H 0.76 3.45 -0.69
N -1.85 -4.54 4.06
N 3.79 2.94 -2.62
C 0.11 1.35 -2.20
C -0.74 0.53 1.42
H -0.43 2.21 -2.59
H 2.42 3.00 -0.25
H 0.15 0.60 -2.98
C -0.59 0.81 -0.98
O 1.01 1.81 0.54
H -3.26 -1.13 -0.12
O 2.29 1.83 -4.28
C -0.90 -4.93 3.19
H -3.12 -3.00 4.56
C -2.35 -3.34 3.87
N -0.98 -2.88 1.97
C 1.52 1.78 -1.81
C -0.11 1.06 0.30
H -0.48 -5.91 3.33
H 0.29 -4.42 1.47
SMILES: NS(=O)(=O)[C@H]1COc2cc(Sc3cnccn3)ccc2C1

45
C14H25BN2O3
H -3.97 1.02 -3.50
H -3.15 0.60 0.73
H -2.70 -1.54 1.48
H 3.45 -0.66 1.45
H -1.74 0.88 1.70
H 0.59 0.92 1.21
H -1.86 -1.62 -0.05
C -3.11 1.63 -3.77
O -0.67 -3.89 0.82
H 1.57 -1.44 1.58
H 3.43 2.44 -0.47
H 3.92 0.14 -1.33
H -0.52 -3.04 3.87
C -2.08 0.39 0.78
H 2.08 2.72 0.63
O -1.28 2.70 -2.66
C -1.86 -1.12 0.92
C 0.76 -1.20 0.90
H -0.69 -4.82 1.05
C 2.35 0.64 0.07
C 2.40 2.14 -0.24
H -1.26 2.11 -0.20
O -0.56 -3.67 3.15
H -2.57 1.15 -4.59
C -0.06 0.45 -0.79
H 2.83 0.82 2.19
N -0.50 -0.42 4.03
B -0.60 -3.10 1.92
H -3.45 2.60 -4.12
C 3.26 0.40 1.28
C 0.89 0.25 0.40
H -3.01 0.29 -1.62
H 0.37 1.10 -1.55
C -2.15 1.84 -2.63
C -1.41 1.05 -0.42
H 2.31 0.05 -2.03
C -0.56 -1.52 1.66
N -2.31 1.01 -1.57
C 2.89 -0.14 -1.13
H -0.23 -0.51 -1.28
H 1.77 2.42 -1.08
H 0.83 -1.88 0.06
C -0.53 -0.86 2.96
H 2.88 -1.22 -0.94
H 4.23 0.87 1.11
SMILES: CC(=O)N[C@H]1CC[C@@](C#N)(B(O)O)C[C@@H](C(C)(C)C)C1

30
C12H14N2O2
N 0.12 -0.72 -1.17
H 2.27 -2.27 -0.39
C 1.67 -2.57 -1.23
C 0.55 -0.18 0.12
C 2.02 -3.80 -1.93
C -2.65 2.30 1.65
H -3.17 0.58 2.83
C -0.55 0.70 0.67
H -1.87 3.81 0.34
H -0.75 -0.38 -1.52
H 0.67 -1.03 0.80
O 1.47 -4.27 -2.90
H -4.08 2.81 3.00
O 3.09 -4.41 -1.37
H 2.23 0.89 1.01
H -1.34 -0.82 1.97
H 3.49 1.33 -1.02
C 2.55 0.79 -1.06
C 1.86 0.55 0.05
C -1.45 0.20 1.61
H 3.24 -5.20 -1.90
H -3.57 4.06 2.03
N -3.72 3.07 2.10
C -2.49 0.98 2.10
C -0.72 2.01 0.23
C -1.75 2.80 0.70
H -0.02 2.41 -0.49
C 0.61 -1.87 -1.69
H 2.20 0.45 -2.02
H 0.09 -2.24 -2.56
SMILES: C=C[C@H](N/C=C/C(=O)O)c1ccc(N)cc1

15
C5H8N2
C 1.66 -0.64 -0.31
C 0.42 -1.30 0.11
H 0.60 1.51 -0.46
H -0.09 -1.70 -0.76
C 2.67 -0.08 -0.65
H -1.31 -0.99 1.34
C -1.20 0.67 0.03
C -0.53 -0.37 0.89
N -0.39 1.71 -0.37
H 0.69 -2.14 0.75
H 3.57 0.40 -0.95
H -2.91 -0.12 0.10
H -0.78 2.28 -1.10
H 0.02 0.12 1.69
N -2.43 0.67 -0.32
SMILES: C#CCCC(=N)N